Reaction thermochemistry (computed, isolated molecules, 298.15 K, ±2 kJ/mol)

reaction	type	heat of reaction (kJ/mol)	Gibbs energy of reaction (kJ/mol)
NC(=O)CSCS + methane, C ⇌ CCSCS + formamide, NC=O	exchange of groups with methane	36.9	24.0
CC(O)CCC1CC1 + hydrogen, [H][H] ⇌ CCCCCC(C)O	opening of the three-membered ring with hydrogen	-150.1	-120.4